Computed proton affinities (gas phase, 298.15 K, from a machine-learned potential, ±2 kJ/mol)

**NC(=O)c1cccc(C(=O)OCC2CC2)c1**

ion formed	atom	proton affinity (kJ/mol)
NC(=[OH+])c1cccc(C(=O)OCC2CC2)c1	O	891
NC(=O)c1cccc(C(=[OH+])OCC2CC2)c1	O	860
NC(=O)c1cccc(C(=O)[OH+]CC2CC2)c1	O	784

**SCCCCCS**

ion formed	atom	proton affinity (kJ/mol)
SCCCCC[SH2+]	S	838

**NC(=O)C1CCCCC1C1CC1**

ion formed	atom	proton affinity (kJ/mol)
NC(=[OH+])C1CCCCC1C1CC1	O	910

**C=NCCC(=O)O**

ion formed	atom	proton affinity (kJ/mol)
C=[NH+]CCC(=O)O	N	928

**C[Si](C)(C)C(=O)CC(N)=O**

ion formed	atom	proton affinity (kJ/mol)
C[Si](C)(C)C(=O)CC(N)=[OH+]	O	916